# Computed proton affinities (isolated molecules, 298.15 K, ±0.02 eV)

## NS(=O)(=O)c1ncoc1NCOCCC(F)(F)F

{"ion_formed": "NS(=O)(=O)c1[nH+]coc1NCOCCC(F)(F)F", "atom": "N", "proton_affinity_ev": 9.329}
{"ion_formed": "NS(=O)(=O)c1ncoc1NC[OH+]CCC(F)(F)F", "atom": "O", "proton_affinity_ev": 8.887}
{"ion_formed": "NS(=O)(=O)c1ncoc1[NH2+]COCCC(F)(F)F", "atom": "N", "proton_affinity_ev": 8.821}
{"ion_formed": "NS(=O)(=[OH+])c1ncoc1NCOCCC(F)(F)F", "atom": "O", "proton_affinity_ev": 8.535}

## NS(=O)(=O)c1ncsn1

{"ion_formed": "NS(=O)(=O)c1nsc[nH+]1", "atom": "N", "proton_affinity_ev": 8.814}
{"ion_formed": "NS(=O)(=O)c1ncs[nH+]1", "atom": "N", "proton_affinity_ev": 8.585}
{"ion_formed": "NS(=O)(=[OH+])c1ncsn1", "atom": "O", "proton_affinity_ev": 8.243}

## NS(=O)(=O)c1nn[nH]n1

{"ion_formed": "NS(=O)(=O)c1n[nH]n[nH+]1", "atom": "N", "proton_affinity_ev": 8.578}
{"ion_formed": "NS(=O)(=O)c1nn[nH][nH+]1", "atom": "N", "proton_affinity_ev": 7.938}
{"ion_formed": "NS(=O)(=[OH+])c1nn[nH]n1", "atom": "O", "proton_affinity_ev": 7.933}
{"ion_formed": "NS(=O)(=O)c1n[nH][nH+]n1", "atom": "N", "proton_affinity_ev": 7.752}